## Computed deprotonation enthalpy by substituent (gas phase, 298.15 K, ±2 kJ/mol)

substituent	molecule	product	deprotonation enthalpy (kJ/mol)
4-cyanophenyl	CC(=O)C(N)(O)Cc1ccc(C#N)cc1	CC(=O)C([NH-])(O)Cc1ccc(C#N)cc1	1513.6
4-pyridyl	CC(=O)C(N)(O)Cc1ccncc1	CC(=O)C([NH-])(O)Cc1ccncc1	1528.4
cyanomethyl	CC(=O)C(N)(O)CCC#N	CC(=O)C([NH-])(O)CCC#N	1529.1
4-fluorophenyl	CC(=O)C(N)(O)Cc1ccc(F)cc1	CC(=O)C([NH-])(O)Cc1ccc(F)cc1	1556.6
4-methoxyphenyl	COc1ccc(CC(N)(O)C(C)=O)cc1	COc1ccc(CC([NH-])(O)C(C)=O)cc1	1561.1
H	CC(=O)C(C)(N)O	CC(=O)C(C)([NH-])O	1584.7